Computed bonds broken and formed (gas phase, 298.15 K, bond dissociation enthalpies in kcal/mol, ±0.5 kcal/mol):

C1=C(Cc2ccccc2)C1 + ClCl -> Clc1ccccc1 + ClCC1=CC1: ΔH -19.4 kcal/mol
  broken: C-C in C1=C(Cc2ccccc2)C1 86.8, Cl-Cl in ClCl 57.8
  formed: C-Cl in Clc1ccccc1 96.9, C-Cl in ClCC1=CC1 67.1